Calculated reaction thermochemistry (gas phase, 298.15 K, ±0.8 kcal/mol)

{"reaction": "Nc1cnc(C(=O)c2ccccc2)cc1F + hydrogen ([H][H]) = Nc1cnc(C(O)c2ccccc2)cc1F", "type": "reverse of the loss of hydrogen from the alcohol", "reaction_enthalpy_kcal_per_mol": -14.6}
{"reaction": "Nc1cnc(C(O)Cl)nn1 + hydrogen chloride (Cl) = Nc1cnc(CO)nn1 + chlorine (ClCl)", "type": "reverse of the chlorination of a saturated carbon", "reaction_enthalpy_kcal_per_mol": 32.1}
{"reaction": "Cc1cncc(N)c1 + O=COC1CCCCNC1 = Nc1cncc(C(=O)OC2CCCCNC2)c1 + methane (C)", "type": "reverse of the exchange of groups with methane", "reaction_enthalpy_kcal_per_mol": -10.7}
{"reaction": "Nc1c(Cl)ncc(Cl)c1S(N)(=O)=O + hydrogen chloride (Cl) = Nc1cncc(Cl)c1S(N)(=O)=O + chlorine (ClCl)", "type": "reverse of the chlorination of the aromatic ring", "reaction_enthalpy_kcal_per_mol": 31.1}